**Bond lengths and angles, calculated (gas phase, atoms numbered as in the SMILES, hydrogens last)**

[SiH3]C/C=C/Cc1ccccc1

bond: length (Å)
Si1-C2: 1.877
C2-C3: 1.497
C3=C4: 1.334
C4-C5: 1.499
C5-C6: 1.511
C6:C7: 1.396
C7:C8: 1.389
C8:C9: 1.392
C9:C10: 1.389
C10:C11: 1.393
C11:C6: 1.392

angle: value (degrees)
Si1-C2-C3: 110.8
C2-C3-C4: 124.8
C3-C4-C5: 124.3
C4-C5-C6: 112.0
C5-C6-C7: 120.1
C5-C6-C11: 121.2
C7-C6-C11: 118.7
C6-C7-C8: 120.8
C7-C8-C9: 120.1
C8-C9-C10: 119.6
C9-C10-C11: 120.1
C10-C11-C6: 120.8

[SiH3]C/C=C\Cc1ccccc1

bond: length (Å)
Si1-C2: 1.878
C2-C3: 1.499
C3=C4: 1.337
C4-C5: 1.499
C5-C6: 1.512
C6:C7: 1.393
C7:C8: 1.392
C8:C9: 1.389
C9:C10: 1.392
C10:C11: 1.389
C11:C6: 1.396

angle: value (degrees)
Si1-C2-C3: 110.2
C2-C3-C4: 126.6
C3-C4-C5: 126.2
C4-C5-C6: 112.7
C5-C6-C7: 120.9
C5-C6-C11: 120.4
C7-C6-C11: 118.6
C6-C7-C8: 120.8
C7-C8-C9: 120.1
C8-C9-C10: 119.6
C9-C10-C11: 120.2
C10-C11-C6: 120.7